**Geometry, calculated (isolated molecules, Å, at the energy minimum)**

26
C7H13NO3S2
H -2.03 1.48 1.70
C 3.52 0.56 0.65
H 0.91 -2.01 0.00
H -2.94 -0.01 2.00
H -0.43 -1.18 -1.82
H 0.07 0.37 -2.54
H -2.63 1.54 -1.83
S 0.28 -0.29 1.58
H -1.57 -1.23 0.40
C -1.06 0.55 -0.69
H -0.65 1.53 -0.45
C -2.40 0.56 1.24
N -3.27 0.88 0.09
C -2.50 0.69 -1.16
S 2.97 -1.12 0.65
O 1.20 -0.22 -0.98
C -0.09 -0.16 -1.60
H -4.09 0.29 0.10
C -1.25 -0.21 0.62
H -2.82 -0.21 -1.69
H 2.95 1.12 1.38
H 4.57 0.51 0.93
O 3.00 -1.62 1.99
C 1.23 -0.97 0.18
O 3.63 -1.82 -0.40
H 3.40 0.96 -0.35

Structure: CS(=O)(=O)[C@@H]1OC[C@H]2CNC[C@@H]2S1

26
C7H13NO3S2
H -2.08 3.82 1.01
H 0.55 -2.37 -2.07
S -0.57 2.11 1.37
H -0.48 4.22 0.33
H 2.02 -2.44 0.13
C -0.29 -0.94 -0.66
C 0.39 -1.13 0.71
H 1.46 -0.20 -1.68
N 0.16 -3.29 -0.25
S 1.63 0.14 1.08
H -1.56 3.08 -0.53
O -1.56 1.07 1.41
H -0.36 -1.12 1.50
O -0.02 2.63 2.59
C 1.04 -2.52 0.62
H 1.54 2.38 0.39
C -0.22 -2.35 -1.30
H -0.67 -3.55 0.27
C -1.24 3.45 0.43
H -0.07 0.18 -2.49
H 1.17 -3.00 1.58
C 0.82 1.56 0.34
H -1.31 -0.61 -0.51
O 0.37 1.41 -0.98
H -1.16 -2.64 -1.76
C 0.42 0.09 -1.52

Structure: CS(=O)(=O)[C@@H]1OC[C@H]2CNC[C@H]2S1

24
C7H14O2Si
H -1.74 0.39 -2.91
H -1.09 -2.45 0.19
H -2.25 1.52 1.17
H -1.01 -2.30 -1.57
C -2.26 0.69 -2.00
H -2.57 -2.34 -0.77
H -3.40 0.19 1.05
C 3.12 0.97 1.39
C 3.50 -0.20 0.55
C -1.55 -1.98 -0.68
C -2.34 0.44 1.06
Si -1.52 -0.13 -0.51
C 0.97 0.05 0.37
H 2.64 0.76 2.33
H 3.73 1.86 1.35
H 4.38 -0.12 -0.07
O 0.71 -0.69 1.29
O 0.08 0.42 -0.55
H 2.40 1.29 -0.70
H -1.88 -0.03 1.92
C 2.31 0.64 0.16
H 3.27 -1.18 0.94
H -3.31 0.42 -2.10
H -2.20 1.78 -1.91

Structure: C[Si](C)(C)OC(=O)C1CC1

30
C12H14O3S
H -2.67 0.58 -2.91
H -5.62 3.77 -2.23
C -0.66 1.08 -0.20
H 4.73 -1.56 1.62
H -3.00 3.51 0.19
H -0.64 -0.33 -1.84
C -1.35 2.16 0.34
H 4.80 -2.94 0.48
O 3.07 -1.92 0.44
C 3.19 -4.90 1.59
C 1.29 -0.46 0.13
O 2.85 -0.24 1.93
C 2.46 -0.82 0.95
C -4.79 3.59 -1.56
C -2.28 1.01 -2.00
H 4.02 -5.30 1.00
S 3.72 -3.46 2.55
C -2.50 2.68 -0.26
H 2.86 -5.65 2.30
H 1.09 -1.07 -0.74
H 0.83 1.12 1.38
H 2.36 -4.64 0.94
C 0.53 0.59 0.48
C -1.15 0.51 -1.39
H -5.16 3.35 -0.56
C -2.96 2.10 -1.44
H -0.98 2.62 1.25
H -4.17 4.49 -1.51
O -4.07 2.51 -2.11
C 4.19 -2.39 1.19

Structure: COc1ccc(/C=C/C(=O)OCSC)cc1

19
C5H9NO4
H -0.27 0.78 -2.70
H -0.22 2.05 -0.52
C -0.71 1.08 -0.64
H -1.75 1.23 -0.91
C 0.26 -0.30 2.77
O 0.37 -2.06 -1.85
H 1.22 -1.58 -1.83
C -0.57 -1.11 -1.79
H 0.32 0.48 3.52
C 0.41 0.33 1.41
C -0.01 0.31 -1.75
O 1.39 0.30 -1.64
H 1.62 0.55 -0.72
O 1.49 0.78 1.03
H -0.68 -0.83 2.88
H -1.53 -0.08 0.94
N -0.69 0.39 0.64
O -1.74 -1.35 -1.77
H 1.09 -0.99 2.93

Structure: CC(=O)NC[C@@H](O)C(=O)O

32
C10H17N3S2
C 0.39 1.74 -1.37
C 1.36 -3.24 0.40
H -3.63 0.34 0.05
N -1.89 1.38 0.39
C -0.22 0.99 -2.56
H 3.23 -0.12 2.26
H -0.13 1.63 -3.44
N 0.52 -3.35 1.40
N 2.07 -2.09 0.46
H -2.31 1.40 -2.14
C 0.69 -2.20 2.14
C -2.57 0.12 0.18
S -1.98 -0.80 -1.28
H 1.61 0.32 2.79
H -0.50 0.59 1.80
C 2.18 -0.07 1.95
H 0.39 -0.15 -0.32
H 2.72 -1.74 -0.22
H -2.03 0.20 -3.41
H 0.13 -2.01 3.03
H 1.49 -3.96 -0.39
H -0.29 2.29 1.34
H -0.20 2.64 -1.17
H -2.47 1.98 0.96
C 1.65 -1.40 1.57
H 1.38 2.08 -1.67
C -1.68 0.56 -2.44
S 2.18 1.12 0.57
H -2.46 -0.59 1.01
H 0.39 0.10 -2.76
C 0.50 0.91 -0.08
C -0.55 1.30 0.96

Structure: c1ncc(CS[C@@H]2CCCSCNC2)[nH]1